**Bond dissociation enthalpy by substituent (computed, gas phase, 298.15 K, ±2 kJ/mol)**

| substituent | molecule | product | bond dissociation enthalpy (kJ/mol) |
| --- | --- | --- | --- |
| aminomethyl | C#Cc1ccnc(CN)n1 | C#Cc1c[c]nc(CN)n1 + [H] | 446.0 |
| H | C#Cc1ccncn1 | C#Cc1c[c]ncn1 + [H] | 448.2 |
| formyl | C#Cc1ccnc(C=O)n1 | C#Cc1c[c]nc(C=O)n1 + [H] | 449.0 |
| 2-furyl | C#Cc1ccnc(-c2ccco2)n1 | C#Cc1c[c]nc(-c2ccco2)n1 + [H] | 447.2 |
| cyclopropyl | C#Cc1ccnc(C2CC2)n1 | C#Cc1c[c]nc(C2CC2)n1 + [H] | 445.9 |
| 4-cyanophenyl | C#Cc1ccnc(-c2ccc(C#N)cc2)n1 | C#Cc1c[c]nc(-c2ccc(C#N)cc2)n1 + [H] | 448.0 |
| chloro | C#Cc1ccnc(Cl)n1 | C#Cc1c[c]nc(Cl)n1 + [H] | 451.7 |
| ethynyl | C#Cc1ccnc(C#C)n1 | C#Cc1c[c]nc(C#C)n1 + [H] | 448.7 |
| bromo | C#Cc1ccnc(Br)n1 | C#Cc1c[c]nc(Br)n1 + [H] | 451.6 |
| tert-butyl | C#Cc1ccnc(C(C)(C)C)n1 | C#Cc1c[c]nc(C(C)(C)C)n1 + [H] | 444.2 |
| amino | C#Cc1ccnc(N)n1 | C#Cc1c[c]nc(N)n1 + [H] | 447.2 |
| cyano | C#Cc1ccnc(C#N)n1 | C#Cc1c[c]nc(C#N)n1 + [H] | 453.6 |
| fluoro | C#Cc1ccnc(F)n1 | C#Cc1c[c]nc(F)n1 + [H] | 453.9 |
| chloromethyl | C#Cc1ccnc(CCl)n1 | C#Cc1c[c]nc(CCl)n1 + [H] | 449.2 |

| substituent | molecule | product | bond dissociation enthalpy (kJ/mol) |
| --- | --- | --- | --- |
| methoxycarbonyl | COC(=O)CC(=O)c1cccc(Cl)c1 | COC(=O)[CH]C(=O)c1cccc(Cl)c1 + [H] | 399.4 |
| hydroxy | O=C(CO)c1cccc(Cl)c1 | O=C([CH]O)c1cccc(Cl)c1 + [H] | 336.0 |
| carboxy | O=C(O)CC(=O)c1cccc(Cl)c1 | O=C(O)[CH]C(=O)c1cccc(Cl)c1 + [H] | 382.1 |
| aminomethyl | NCCC(=O)c1cccc(Cl)c1 | NC[CH]C(=O)c1cccc(Cl)c1 + [H] | 390.6 |
| benzyl | O=C(CCc1ccccc1)c1cccc(Cl)c1 | O=C([CH]Cc1ccccc1)c1cccc(Cl)c1 + [H] | 384.4 |
| methylsulfonyl | CS(=O)(=O)CC(=O)c1cccc(Cl)c1 | CS(=O)(=O)[CH]C(=O)c1cccc(Cl)c1 + [H] | 413.8 |
| bromo | O=C(CBr)c1cccc(Cl)c1 | O=C([CH]Br)c1cccc(Cl)c1 + [H] | 383.9 |
| dimethylamino | CN(C)CC(=O)c1cccc(Cl)c1 | CN(C)[CH]C(=O)c1cccc(Cl)c1 + [H] | 320.8 |
| mercapto | O=C(CS)c1cccc(Cl)c1 | O=C([CH]S)c1cccc(Cl)c1 + [H] | 338.6 |
| vinyl | C=CCC(=O)c1cccc(Cl)c1 | C=C[CH]C(=O)c1cccc(Cl)c1 + [H] | 337.2 |
| methylthio | CSCC(=O)c1cccc(Cl)c1 | CS[CH]C(=O)c1cccc(Cl)c1 + [H] | 350.5 |
| acetyl | CC(=O)CC(=O)c1cccc(Cl)c1 | CC(=O)[CH]C(=O)c1cccc(Cl)c1 + [H] | 386.8 |
| tert-butyl | CC(C)(C)CC(=O)c1cccc(Cl)c1 | CC(C)(C)[CH]C(=O)c1cccc(Cl)c1 + [H] | 385.9 |
| ethynyl | C#CCC(=O)c1cccc(Cl)c1 | C#C[CH]C(=O)c1cccc(Cl)c1 + [H] | 357.8 |
| nitro | O=C(C[N+](=O)[O-])c1cccc(Cl)c1 | O=C([CH][N+](=O)[O-])c1cccc(Cl)c1 + [H] | 407.1 |
| amino | NCC(=O)c1cccc(Cl)c1 | N[CH]C(=O)c1cccc(Cl)c1 + [H] | 314.3 |
| methyl | CCC(=O)c1cccc(Cl)c1 | C[CH]C(=O)c1cccc(Cl)c1 + [H] | 382.6 |
| trifluoromethyl | O=C(CC(F)(F)F)c1cccc(Cl)c1 | O=C([CH]C(F)(F)F)c1cccc(Cl)c1 + [H] | 411.8 |
| isopropyl | CC(C)CC(=O)c1cccc(Cl)c1 | CC(C)[CH]C(=O)c1cccc(Cl)c1 + [H] | 384.5 |
| methoxy | COCC(=O)c1cccc(Cl)c1 | CO[CH]C(=O)c1cccc(Cl)c1 + [H] | 352.8 |